# Bond dissociation enthalpies of CN(C)CC(C)(C)Cl (computed, isolated molecules, 298.15 K, from a machine-learned potential, ±0.5 kcal/mol)

bond	radicals formed	bond dissociation enthalpy (kcal/mol)
C-H	[CH2]C(C)(Cl)CN(C)C + [H]	101.5
C-H	[CH2]N(C)CC(C)(C)Cl + [H]	92.5
C-H	CN(C)[CH]C(C)(C)Cl + [H]	91.3
C-C	C[C](Cl)CN(C)C + [CH3]	86.1
C-Cl	C[C](C)CN(C)C + [Cl]	83.5
C-N	C[N]C + [CH2]C(C)(C)Cl	77.8
C-C	[CH2]N(C)C + C[C](C)Cl	77.6
C-N	[CH3] + C[N]CC(C)(C)Cl	76.0